Reaction energies, calculated (gas phase, 298.15 K, ±0.6 kcal/mol)

reaction                                                                                                         ΔH (kcal/mol)
FC(F)(F)CC=NCS + methane, C → CC(F)(F)F + CC=NCS                                                                 -0.9
FC(F)(F)CC=NCS + chlorine, ClCl → FC(F)(F)CC=NC(S)Cl + hydrogen chloride, Cl                                     -28.7
Oc1nc(C(F)F)no1 + chlorine, ClCl → Oc1nc(C(F)(F)Cl)no1 + hydrogen chloride, Cl                                   -26.5
CC(=O)c1ccc(Cl)s1 + chlorine, ClCl → CC(=O)c1sc(Cl)cc1Cl + hydrogen chloride, Cl                                 -25.9
CC(=O)c1ccc(Cl)s1 + hydrogen cyanide, C#N → CC(O)(C#N)c1ccc(Cl)s1                                                -5.6
COC(=O)c1ccc2cc(C(=O)O)oc2c1 + nitric acid, O[N+](=O)[O-] → COC(=O)c1ccc2cc(C(=O)O)oc2c1[N+](=O)[O-] + water, O  -18.8
COC(=O)c1ccc2cc(C(=O)O)oc2c1 + methylamine, CN → CNC(=O)c1cc2ccc(C(=O)OC)cc2o1 + water, O                        -10.1